Conformers of C[Si](C)(C)/C=C\B(O)O (calculated, gas phase, atoms numbered as in the SMILES, hydrogens last, from a machine-learned potential, ±0.4 kJ/mol):

{"conformer": "1", "shape": "C1-Si2-C5-C6 63°; C5-C6-B7-O8 0°; C6-B7-O8-H21 -180°; C6-B7-O9-H22 0°", "energy_above_the_lowest_kj_per_mol": 0.00}
{"conformer": "2", "shape": "C1-Si2-C5-C6 63°; C5-C6-B7-O8 -1°; C6-B7-O8-H21 0°; C6-B7-O9-H22 180°", "energy_above_the_lowest_kj_per_mol": 6.80}
{"conformer": "3", "shape": "C1-Si2-C5-C6 63°; C5-C6-B7-O8 0°; C6-B7-O8-H21 179°; C6-B7-O9-H22 180°", "energy_above_the_lowest_kj_per_mol": 11.98}